# Calculated electron affinities of radicals (gas phase, 298.15 K, ±0.019 eV)

{"radical": "[CH2]C(=O)N(C)CS", "anion": "[CH2-]C(=O)N(C)CS", "electron_affinity_ev": 1.915}
{"radical": "CC(=O)N(C)C[S]", "anion": "CC(=O)N(C)C[S-]", "electron_affinity_ev": 2.586}